Tautomeric equilibria (calculated, isolated molecules, 298.15 K, from a machine-learned potential, ±3 kJ/mol)

tautomer A	tautomer B	ΔH (A to B) (kJ/mol)	ΔG (A to B) (kJ/mol)	B at equilibrium (%)
O=NCC1CNCCC1OC(F)(F)F	ON=CC1CNCCC1OC(F)(F)F	-63.9	-61.1	>99